**Bond dissociation enthalpies (computed, gas phase, 298.15 K, machine-learned potential, ±2 kJ/mol)**

C=CC1CCCC(Cc2ccccc2)N1:

| bond | radicals formed | bond dissociation enthalpy (kJ/mol) |
| --- | --- | --- |
| C-H | C=CC1CCCC(Cc2cc[c]cc2)N1 + [H] | 472.3 |
| C-H | C=CC1CCCC(Cc2[c]cccc2)N1 + [H] | 472.0 |
| C-H | C=CC1CCCC(Cc2c[c]ccc2)N1 + [H] | 470.7 |
| C-H | [CH]=CC1CCCC(Cc2ccccc2)N1 + [H] | 466.0 |
| C-H | C=[C]C1CCCC(Cc2ccccc2)N1 + [H] | 453.3 |
| C-C | [CH2]C1CCCC(C=C)N1 + [c]1ccccc1 | 436.6 |
| C-H | C=CC1[CH]CCC(Cc2ccccc2)N1 + [H] | 420.7 |
| C-H | C=CC1CC[CH]C(Cc2ccccc2)N1 + [H] | 420.3 |
| C-H | C=CC1C[CH]CC(Cc2ccccc2)N1 + [H] | 414.7 |
| N-H | C=CC1CCCC(Cc2ccccc2)[N]1 + [H] | 404.2 |
| C-C | [CH]=C + [CH]1CCCC(Cc2ccccc2)N1 | 393.2 |
| C-H | C=CC1CCCC([CH]c2ccccc2)N1 + [H] | 384.5 |
| C-H | C=CC1CCC[C](Cc2ccccc2)N1 + [H] | 381.1 |
| C-H | C=C[C]1CCCC(Cc2ccccc2)N1 + [H] | 324.0 |
| C-C | C=CC1CCC[CH]N1 + [CH2]c1ccccc1 | 303.4 |

Sc1cccc(NCCc2ccccc2)c1:

| bond | radicals formed | bond dissociation enthalpy (kJ/mol) |
| --- | --- | --- |
| C-H | Sc1[c]ccc(NCCc2ccccc2)c1 + [H] | 476.8 |
| C-H | Sc1cc[c]c(NCCc2ccccc2)c1 + [H] | 472.8 |
| C-H | Sc1cccc(NCCc2cc[c]cc2)c1 + [H] | 472.3 |
| C-H | Sc1[c]c(NCCc2ccccc2)ccc1 + [H] | 470.8 |
| C-H | Sc1cccc(NCCc2c[c]ccc2)c1 + [H] | 470.7 |
| C-H | Sc1cccc(NCCc2[c]cccc2)c1 + [H] | 470.4 |
| C-H | Sc1c[c]cc(NCCc2ccccc2)c1 + [H] | 469.9 |
| C-C | [CH2]CNc1cccc(S)c1 + [c]1ccccc1 | 437.9 |
| C-N | Sc1c[c]ccc1 + [NH]CCc1ccccc1 | 428.2 |
| C-H | Sc1cccc(N[CH]Cc2ccccc2)c1 + [H] | 383.0 |
| N-H | Sc1cccc([N]CCc2ccccc2)c1 + [H] | 376.9 |
| C-H | Sc1cccc(NC[CH]c2ccccc2)c1 + [H] | 376.3 |
| C-S | [SH] + [c]1cccc(NCCc2ccccc2)c1 | 367.5 |
| S-H | [S]c1cccc(NCCc2ccccc2)c1 + [H] | 334.8 |
| C-N | [NH]c1cccc(S)c1 + [CH2]Cc1ccccc1 | 317.4 |
| C-C | [CH2]Nc1cccc(S)c1 + [CH2]c1ccccc1 | 295.1 |

N#Cc1ccc2nc([N+](=O)[O-])[nH]c2c1:

| bond | radicals formed | bond dissociation enthalpy (kJ/mol) |
| --- | --- | --- |
| C-C | [C]#N + O=[N+]([O-])c1nc2cc[c]cc2[nH]1 | 556.0 |
| C-H | N#Cc1[c]c2[nH]c([N+](=O)[O-])nc2cc1 + [H] | 485.7 |
| C-H | N#Cc1c[c]c2nc([N+](=O)[O-])[nH]c2c1 + [H] | 485.3 |
| C-H | N#Cc1[c]cc2nc([N+](=O)[O-])[nH]c2c1 + [H] | 482.2 |
| N-H | N#Cc1ccc2c(c1)[N]C([N+](=O)[O-])=N2 + [H] | 441.3 |
| C-N | N#Cc1ccc2n[c][nH]c2c1 + O=[N+][O-] | 294.8 |

CC(=O)Nc1cccc(C=CCCl)c1:

| bond | radicals formed | bond dissociation enthalpy (kJ/mol) |
| --- | --- | --- |
| C-C | CC(=O)Nc1c[c]ccc1 + [CH]=CCCl | 491.8 |
| C-H | CC(=O)Nc1cc[c]c(C=CCCl)c1 + [H] | 475.9 |
| C-H | CC(=O)Nc1[c]ccc(C=CCCl)c1 + [H] | 473.9 |
| C-H | CC(=O)Nc1c[c]cc(C=CCCl)c1 + [H] | 472.5 |
| C-H | CC(=O)Nc1[c]c(C=CCCl)ccc1 + [H] | 470.1 |
| C-N | CC([NH])=O + ClCC=Cc1c[c]ccc1 | 460.6 |
| C-H | CC(=O)Nc1cccc(C=[C]CCl)c1 + [H] | 454.8 |
| C-H | CC(=O)Nc1cccc([C]=CCCl)c1 + [H] | 438.8 |
| C-C | [CH]=Cc1cccc(NC(C)=O)c1 + [CH2]Cl | 416.7 |
| C-H | [CH2]C(=O)Nc1cccc(C=CCCl)c1 + [H] | 410.4 |
| N-H | CC(=O)[N]c1cccc(C=CCCl)c1 + [H] | 404.4 |
| C-C | [CH3] + O=[C]Nc1cccc(C=CCCl)c1 | 368.3 |
| C-N | C[C]=O + [NH]c1cccc(C=CCCl)c1 | 348.6 |
| C-H | CC(=O)Nc1cccc(C=C[CH]Cl)c1 + [H] | 333.3 |
| C-Cl | [CH2]C=Cc1cccc(NC(C)=O)c1 + [Cl] | 272.5 |

NCCC(O)CBr:

| bond | radicals formed | bond dissociation enthalpy (kJ/mol) |
| --- | --- | --- |
| O-H | NCCC([O])CBr + [H] | 455.2 |
| C-H | NC[CH]C(O)CBr + [H] | 424.5 |
| N-H | [NH]CCC(O)CBr + [H] | 420.6 |
| C-H | NCCC(O)[CH]Br + [H] | 417.9 |
| C-O | NCC[CH]CBr + [OH] | 399.6 |
| C-H | N[CH]CC(O)CBr + [H] | 388.4 |
| C-N | [NH2] + [CH2]CC(O)CBr | 368.8 |
| C-C | [CH2]CN + O[CH]CBr | 361.4 |
| C-C | NCC[CH]O + [CH2]Br | 358.9 |
| C-H | NCC[C](O)CBr + [H] | 357.9 |
| C-C | [CH2]N + [CH2]C(O)CBr | 357.6 |
| C-Br | [CH2]C(O)CCN + [Br] | 303.5 |

COC(=O)c1ccc(SCC(F)F)c(C(N)=O)c1S(N)(=O)=O:

| bond | radicals formed | bond dissociation enthalpy (kJ/mol) |
| --- | --- | --- |
| C-F | COC(=O)c1ccc(SC[CH]F)c(C(N)=O)c1S(N)(=O)=O + [F] | 494.6 |
| C-H | COC(=O)c1[c]cc(SCC(F)F)c(C(N)=O)c1S(N)(=O)=O + [H] | 477.0 |
| C-H | COC(=O)c1c[c]c(SCC(F)F)c(C(N)=O)c1S(N)(=O)=O + [H] | 474.1 |
| N-H | COC(=O)c1ccc(SCC(F)F)c(C([NH])=O)c1S(N)(=O)=O + [H] | 471.8 |
| N-H | COC(=O)c1ccc(SCC(F)F)c(C(N)=O)c1S([NH])(=O)=O + [H] | 462.2 |
| C-C | CO[C]=O + NC(=O)c1c(S(N)(=O)=O)[c]ccc1SCC(F)F | 432.2 |
| C-H | COC(=O)c1ccc(SC[C](F)F)c(C(N)=O)c1S(N)(=O)=O + [H] | 424.2 |
| C-H | [CH2]OC(=O)c1ccc(SCC(F)F)c(C(N)=O)c1S(N)(=O)=O + [H] | 419.9 |
| C-O | C[O] + NC(=O)c1c(SCC(F)F)ccc([C]=O)c1S(N)(=O)=O | 414.9 |
| C-N | COC(=O)c1ccc(SCC(F)F)c([C]=O)c1S(N)(=O)=O + [NH2] | 407.9 |
| C-H | COC(=O)c1ccc(S[CH]C(F)F)c(C(N)=O)c1S(N)(=O)=O + [H] | 406.2 |
| C-C | COC(=O)c1ccc(SCC(F)F)[c]c1S(N)(=O)=O + N[C]=O | 405.9 |
| C-O | [CH3] + NC(=O)c1c(SCC(F)F)ccc(C([O])=O)c1S(N)(=O)=O | 376.5 |
| C-C | [CH2]Sc1ccc(C(=O)OC)c(S(N)(=O)=O)c1C(N)=O + F[CH]F | 366.9 |
| C-S | COC(=O)c1cc[c]c(C(N)=O)c1S(N)(=O)=O + FC(F)C[S] | 358.8 |
| C-S | COC(=O)c1[c]c(C(N)=O)c(SCC(F)F)cc1 + N[S](=O)=O | 337.4 |
| N-S | COC(=O)c1ccc(SCC(F)F)c(C(N)=O)c1[S](=O)=O + [NH2] | 332.7 |
| C-S | COC(=O)c1ccc([S])c(C(N)=O)c1S(N)(=O)=O + [CH2]C(F)F | 291.9 |

CC(C)(C)CNC(=O)CC(=O)O:

| bond | radicals formed | bond dissociation enthalpy (kJ/mol) |
| --- | --- | --- |
| O-H | CC(C)(C)CNC(=O)CC([O])=O + [H] | 466.0 |
| C-O | CC(C)(C)CNC(=O)C[C]=O + [OH] | 461.4 |
| N-H | CC(C)(C)C[N]C(=O)CC(=O)O + [H] | 459.3 |
| C-H | [CH2]C(C)(C)CNC(=O)CC(=O)O + [H] | 426.9 |
| C-N | CC(C)(C)C[NH] + O=[C]CC(=O)O | 420.6 |
| C-N | [CH2]C(C)(C)C + [NH]C(=O)CC(=O)O | 419.9 |
| C-H | CC(C)(C)[CH]NC(=O)CC(=O)O + [H] | 394.6 |
| C-H | CC(C)(C)CNC(=O)[CH]C(=O)O + [H] | 388.7 |
| C-C | [CH2]C(=O)NCC(C)(C)C + O=[C]O | 376.9 |
| C-C | [CH3] + C[C](C)CNC(=O)CC(=O)O | 369.6 |
| C-C | CC(C)(C)CN[C]=O + [CH2]C(=O)O | 353.7 |
| C-C | C[C](C)C + [CH2]NC(=O)CC(=O)O | 346.2 |

O=CCNC(=O)c1cccc(CO)c1:

| bond | radicals formed | bond dissociation enthalpy (kJ/mol) |
| --- | --- | --- |
| C-H | O=CCNC(=O)c1cc[c]c(CO)c1 + [H] | 472.3 |
| C-H | O=CCNC(=O)c1c[c]cc(CO)c1 + [H] | 471.7 |
| C-H | O=CCNC(=O)c1[c]c(CO)ccc1 + [H] | 466.7 |
| C-H | O=CCNC(=O)c1[c]ccc(CO)c1 + [H] | 465.4 |
| N-H | O=CC[N]C(=O)c1cccc(CO)c1 + [H] | 454.7 |
| O-H | [O]Cc1cccc(C(=O)NCC=O)c1 + [H] | 438.1 |
| C-C | O=[C]NCC=O + OCc1c[c]ccc1 | 427.3 |
| C-C | O=CCNC(=O)c1c[c]ccc1 + [CH2]O | 415.3 |
| C-N | [NH]CC=O + O=[C]c1cccc(CO)c1 | 407.4 |
| C-H | O=[C]CNC(=O)c1cccc(CO)c1 + [H] | 381.5 |
| C-N | [CH2]C=O + [NH]C(=O)c1cccc(CO)c1 | 369.5 |
| C-H | O=CCNC(=O)c1cccc([CH]O)c1 + [H] | 346.8 |
| C-O | [CH2]c1cccc(C(=O)NCC=O)c1 + [OH] | 340.7 |
| C-H | O=C[CH]NC(=O)c1cccc(CO)c1 + [H] | 332.8 |
| C-C | [CH]=O + [CH2]NC(=O)c1cccc(CO)c1 | 323.7 |